Computed conformers of COCC(=O)CCCl (isolated molecules, atoms numbered as in the SMILES, hydrogens last, machine-learned potential, ±0.1 kcal/mol)

conformer: shape, energy above the lowest (kcal/mol)
1: C1-O2-C3-C4 -178°; O2-C3-C4-O5 -177°; C3-C4-C6-C7 178°; C4-C6-C7-Cl8 -179°, 0.00
2: C1-O2-C3-C4 78°; O2-C3-C4-O5 -153°; C3-C4-C6-C7 175°; C4-C6-C7-Cl8 180°, 0.74
3: C1-O2-C3-C4 -180°; O2-C3-C4-O5 150°; C3-C4-C6-C7 -54°; C4-C6-C7-Cl8 -57°, 0.85
4: C1-O2-C3-C4 74°; O2-C3-C4-O5 -2°; C3-C4-C6-C7 123°; C4-C6-C7-Cl8 -66°, 0.93
5: C1-O2-C3-C4 -76°; O2-C3-C4-O5 3°; C3-C4-C6-C7 179°; C4-C6-C7-Cl8 -179°, 1.33